Acidities (computed, gas phase, 298.15 K, from a machine-learned potential, ±2 kJ/mol):

CC(=O)Oc1nc(S)co1

{"ion_formed": "CC(=O)Oc1nc([S-])co1", "atom": "S", "deprotonation_enthalpy_kj_per_mol": 1397}

CC(=O)Oc1ncco1

{"ion_formed": "[CH2-]C(=O)Oc1ncco1", "atom": "C", "deprotonation_enthalpy_kj_per_mol": 1490}

CC(=O)c1coc(C#N)n1

{"ion_formed": "[CH2-]C(=O)c1coc(C#N)n1", "atom": "C", "deprotonation_enthalpy_kj_per_mol": 1469}

CC(=O)c1coc(C(C)(C)C)n1

{"ion_formed": "[CH2-]C(=O)c1coc(C(C)(C)C)n1", "atom": "C", "deprotonation_enthalpy_kj_per_mol": 1520}

CC(=O)c1coc(C(C)C)n1

{"ion_formed": "[CH2-]C(=O)c1coc(C(C)C)n1", "atom": "C", "deprotonation_enthalpy_kj_per_mol": 1521}

CC(=O)c1coc(C2CC2)n1

{"ion_formed": "[CH2-]C(=O)c1coc(C2CC2)n1", "atom": "C", "deprotonation_enthalpy_kj_per_mol": 1521}